**Isomers (calculated, gas phase, 298.15 K)**

C10H14O2 (±0.2 kcal/mol):

| isomer | relative enthalpy (kcal/mol) |
| --- | --- |
| OCC/C=C/C=C/C=C/[C@@H]1CO1 | 0.0 |
| OCC/C=C/C=C\C=C\[C@@H]1CO1 | 0.5 |
| OCC/C=C/C=C/C=C\[C@@H]1CO1 | 1.2 |
| OCC/C=C/C=C\C=C/[C@@H]1CO1 | 1.5 |

C10H16O (±0.5 kcal/mol):

| isomer | relative enthalpy (kcal/mol) |
| --- | --- |
| C=CCC(=C=O)CC(C)(C)C | 0.0 |
| C=CCCC(=C=O)C(C)(C)C | 0.5 |
| CC(=O)CC#CCC(C)(C)C | 0.8 |
| CC(=O)CCC#CC(C)(C)C | 1.1 |
| CC(C)(C)CC(=C=O)C1CC1 | 5.5 |
| C=C(CO/C=C/C)C1CCC1 | 22.7 |

C9H11F3O3 (±0.2 kcal/mol):

| isomer | relative enthalpy (kcal/mol) |
| --- | --- |
| CC(=O)O[C@@H]1CCC(=O)[C@H](C(F)(F)F)C1 | 0.0 |
| CC(=O)O[C@@H]1CCC(=O)[C@@H](C(F)(F)F)C1 | 0.7 |